Electron affinities of radicals, computed (isolated molecules, 298.15 K, ±2 kJ/mol):

| radical | anion | electron affinity (kJ/mol) |
| --- | --- | --- |
| CC(C)(C)c1coc([S])n1 | CC(C)(C)c1coc([S-])n1 | 260.9 |
| [CH2]C(=O)Oc1cc(C(F)(F)F)[nH]n1 | [CH2-]C(=O)Oc1cc(C(F)(F)F)[nH]n1 | 227.4 |
| CC(=O)OC1=N[N]C(C(F)(F)F)=C1 | CC(=O)Oc1cc(C(F)(F)F)[n-]n1 | 363.3 |
| CCN1CCC(C2CC2)[CH]C1=O | CCN1CCC(C2CC2)[CH-]C1=O | 139.5 |
| CSC1C[CH]C(=O)C(c2ccccc2)C1 | CSC1C[CH-]C(=O)C(c2ccccc2)C1 | 194.6 |
| CSC1CCC(=O)[C](c2ccccc2)C1 | CSC1CCC(=O)[C-](c2ccccc2)C1 | 210.8 |
| CN(C[S])C(=O)CC=O | CN(C[S-])C(=O)CC=O | 279.0 |
| CN(CS)C(=O)[CH]C=O | CN(CS)C(=O)[CH-]C=O | 277.3 |
| [N-]=[N+]=NC=CC[NH] | [N-]=[N+]=NC=CC[NH-] | 112.6 |
| CN=C(CCc1ccccc1)[N]C(C)=O | CN=C(CCc1ccccc1)[N-]C(C)=O | 294.5 |
| [CH2]C(=O)NC(CCc1ccccc1)=NC | [CH2-]C(=O)NC(CCc1ccccc1)=NC | 218.0 |